Computed bond dissociation enthalpies (gas phase, 298.15 K, machine-learned potential, ±2 kJ/mol)

**Oc1cccc(CC2CO2)c1**

{"bond": "C-C", "radicals_formed": "[CH2]c1cccc(O)c1 + [CH]1CO1", "bond_dissociation_enthalpy_kj_per_mol": 354}
{"bond": "O-H", "radicals_formed": "[O]c1cccc(CC2CO2)c1 + [H] (hydrogen atom)", "bond_dissociation_enthalpy_kj_per_mol": 366}
{"bond": "C-H", "radicals_formed": "Oc1cccc([CH]C2CO2)c1 + [H] (hydrogen atom)", "bond_dissociation_enthalpy_kj_per_mol": 368}
{"bond": "C-C", "radicals_formed": "Oc1c[c]ccc1 + [CH2]C1CO1", "bond_dissociation_enthalpy_kj_per_mol": 423}
{"bond": "C-H", "radicals_formed": "Oc1cccc(C[C]2CO2)c1 + [H] (hydrogen atom)", "bond_dissociation_enthalpy_kj_per_mol": 433}
{"bond": "C-H", "radicals_formed": "Oc1cccc(CC2[CH]O2)c1 + [H] (hydrogen atom)", "bond_dissociation_enthalpy_kj_per_mol": 435}
{"bond": "C-O", "radicals_formed": "[OH] (hydroxyl radical) + [c]1cccc(CC2CO2)c1", "bond_dissociation_enthalpy_kj_per_mol": 468}
{"bond": "C-H", "radicals_formed": "Oc1c[c]cc(CC2CO2)c1 + [H] (hydrogen atom)", "bond_dissociation_enthalpy_kj_per_mol": 471}
{"bond": "C-H", "radicals_formed": "Oc1cc[c]c(CC2CO2)c1 + [H] (hydrogen atom)", "bond_dissociation_enthalpy_kj_per_mol": 475}
{"bond": "C-H", "radicals_formed": "Oc1[c]ccc(CC2CO2)c1 + [H] (hydrogen atom)", "bond_dissociation_enthalpy_kj_per_mol": 477}
{"bond": "C-H", "radicals_formed": "Oc1[c]c(CC2CO2)ccc1 + [H] (hydrogen atom)", "bond_dissociation_enthalpy_kj_per_mol": 477}

**CC#Cc1cccc(C=COC(C)=O)c1**

{"bond": "C-O", "radicals_formed": "CC#Cc1cccc(C=C[O])c1 + C[C]=O (acetyl radical)", "bond_dissociation_enthalpy_kj_per_mol": 286}
{"bond": "C-H", "radicals_formed": "[CH2]C#Cc1cccc(C=COC(C)=O)c1 + [H] (hydrogen atom)", "bond_dissociation_enthalpy_kj_per_mol": 370}
{"bond": "C-C", "radicals_formed": "CC#Cc1cccc(C=CO[C]=O)c1 + [CH3] (methyl radical)", "bond_dissociation_enthalpy_kj_per_mol": 402}
{"bond": "C-H", "radicals_formed": "[CH2]C(=O)OC=Cc1cccc(C#CC)c1 + [H] (hydrogen atom)", "bond_dissociation_enthalpy_kj_per_mol": 411}
{"bond": "C-O", "radicals_formed": "[CH]=Cc1cccc(C#CC)c1 + CC([O])=O", "bond_dissociation_enthalpy_kj_per_mol": 419}
{"bond": "C-H", "radicals_formed": "CC#Cc1cccc([C]=COC(C)=O)c1 + [H] (hydrogen atom)", "bond_dissociation_enthalpy_kj_per_mol": 447}
{"bond": "C-H", "radicals_formed": "CC#Cc1cc[c]c(C=COC(C)=O)c1 + [H] (hydrogen atom)", "bond_dissociation_enthalpy_kj_per_mol": 471}
{"bond": "C-H", "radicals_formed": "CC#Cc1cccc(C=[C]OC(C)=O)c1 + [H] (hydrogen atom)", "bond_dissociation_enthalpy_kj_per_mol": 472}
{"bond": "C-H", "radicals_formed": "CC#Cc1c[c]cc(C=COC(C)=O)c1 + [H] (hydrogen atom)", "bond_dissociation_enthalpy_kj_per_mol": 472}
{"bond": "C-H", "radicals_formed": "CC#Cc1[c]c(C=COC(C)=O)ccc1 + [H] (hydrogen atom)", "bond_dissociation_enthalpy_kj_per_mol": 473}
{"bond": "C-H", "radicals_formed": "CC#Cc1[c]ccc(C=COC(C)=O)c1 + [H] (hydrogen atom)", "bond_dissociation_enthalpy_kj_per_mol": 477}
{"bond": "C-C", "radicals_formed": "CC#Cc1c[c]ccc1 + [CH]=COC(C)=O", "bond_dissociation_enthalpy_kj_per_mol": 497}
{"bond": "C-C", "radicals_formed": "[CH3] (methyl radical) + [C]#Cc1cccc(C=COC(C)=O)c1", "bond_dissociation_enthalpy_kj_per_mol": 515}
{"bond": "C-C", "radicals_formed": "[C]#CC + CC(=O)OC=Cc1c[c]ccc1", "bond_dissociation_enthalpy_kj_per_mol": 583}

**NCc1cc(N)nc(-c2ccccc2)c1**

{"bond": "C-N", "radicals_formed": "[NH2] (amino radical) + [CH2]c1cc(N)nc(-c2ccccc2)c1", "bond_dissociation_enthalpy_kj_per_mol": 313}
{"bond": "C-H", "radicals_formed": "N[CH]c1cc(N)nc(-c2ccccc2)c1 + [H] (hydrogen atom)", "bond_dissociation_enthalpy_kj_per_mol": 335}
{"bond": "N-H", "radicals_formed": "[NH]c1cc(CN)cc(-c2ccccc2)n1 + [H] (hydrogen atom)", "bond_dissociation_enthalpy_kj_per_mol": 399}
{"bond": "C-C", "radicals_formed": "[CH2]N + Nc1c[c]cc(-c2ccccc2)n1", "bond_dissociation_enthalpy_kj_per_mol": 400}
{"bond": "N-H", "radicals_formed": "[NH]Cc1cc(N)nc(-c2ccccc2)c1 + [H] (hydrogen atom)", "bond_dissociation_enthalpy_kj_per_mol": 418}
{"bond": "C-N", "radicals_formed": "NCc1c[c]nc(-c2ccccc2)c1 + [NH2] (amino radical)", "bond_dissociation_enthalpy_kj_per_mol": 438}
{"bond": "C-H", "radicals_formed": "NCc1cc(N)nc(-c2[c]cccc2)c1 + [H] (hydrogen atom)", "bond_dissociation_enthalpy_kj_per_mol": 466}
{"bond": "C-H", "radicals_formed": "NCc1cc(N)nc(-c2c[c]ccc2)c1 + [H] (hydrogen atom)", "bond_dissociation_enthalpy_kj_per_mol": 471}
{"bond": "C-H", "radicals_formed": "NCc1cc(N)nc(-c2cc[c]cc2)c1 + [H] (hydrogen atom)", "bond_dissociation_enthalpy_kj_per_mol": 472}
{"bond": "C-H", "radicals_formed": "NCc1[c]c(-c2ccccc2)nc(N)c1 + [H] (hydrogen atom)", "bond_dissociation_enthalpy_kj_per_mol": 473}
{"bond": "C-H", "radicals_formed": "NCc1[c]c(N)nc(-c2ccccc2)c1 + [H] (hydrogen atom)", "bond_dissociation_enthalpy_kj_per_mol": 475}
{"bond": "C-C", "radicals_formed": "NCc1c[c]nc(N)c1 + [c]1ccccc1 (phenyl radical)", "bond_dissociation_enthalpy_kj_per_mol": 479}

**O=CC=CCC(F)(F)F**

{"bond": "C-C", "radicals_formed": "[CH2]C=CC=O + F[C](F)F", "bond_dissociation_enthalpy_kj_per_mol": 346}
{"bond": "C-H", "radicals_formed": "O=CC=C[CH]C(F)(F)F + [H] (hydrogen atom)", "bond_dissociation_enthalpy_kj_per_mol": 368}
{"bond": "C-H", "radicals_formed": "O=[C]C=CCC(F)(F)F + [H] (hydrogen atom)", "bond_dissociation_enthalpy_kj_per_mol": 379}
{"bond": "C-C", "radicals_formed": "[CH]=O (formyl radical) + [CH]=CCC(F)(F)F", "bond_dissociation_enthalpy_kj_per_mol": 406}
{"bond": "C-C", "radicals_formed": "[CH]=CC=O + [CH2]C(F)(F)F", "bond_dissociation_enthalpy_kj_per_mol": 436}
{"bond": "C-H", "radicals_formed": "O=CC=[C]CC(F)(F)F + [H] (hydrogen atom)", "bond_dissociation_enthalpy_kj_per_mol": 463}
{"bond": "C-H", "radicals_formed": "O=C[C]=CCC(F)(F)F + [H] (hydrogen atom)", "bond_dissociation_enthalpy_kj_per_mol": 464}
{"bond": "C-F", "radicals_formed": "O=CC=CC[C](F)F + [F] (fluorine atom)", "bond_dissociation_enthalpy_kj_per_mol": 534}

**CSc1ccnc(N)c1**

{"bond": "C-S", "radicals_formed": "[CH3] (methyl radical) + Nc1cc([S])ccn1", "bond_dissociation_enthalpy_kj_per_mol": 297}
{"bond": "C-S", "radicals_formed": "C[S] + Nc1c[c]ccn1", "bond_dissociation_enthalpy_kj_per_mol": 364}
{"bond": "C-H", "radicals_formed": "[CH2]Sc1ccnc(N)c1 + [H] (hydrogen atom)", "bond_dissociation_enthalpy_kj_per_mol": 396}
{"bond": "N-H", "radicals_formed": "CSc1ccnc([NH])c1 + [H] (hydrogen atom)", "bond_dissociation_enthalpy_kj_per_mol": 398}
{"bond": "C-N", "radicals_formed": "CSc1c[c]ncc1 + [NH2] (amino radical)", "bond_dissociation_enthalpy_kj_per_mol": 439}
{"bond": "C-H", "radicals_formed": "CSc1c[c]nc(N)c1 + [H] (hydrogen atom)", "bond_dissociation_enthalpy_kj_per_mol": 449}
{"bond": "C-H", "radicals_formed": "CSc1[c]c(N)ncc1 + [H] (hydrogen atom)", "bond_dissociation_enthalpy_kj_per_mol": 471}
{"bond": "C-H", "radicals_formed": "CSc1[c]cnc(N)c1 + [H] (hydrogen atom)", "bond_dissociation_enthalpy_kj_per_mol": 478}

**CC(C)c1ccccc1CO**

{"bond": "C-C", "radicals_formed": "[CH3] (methyl radical) + C[CH]c1ccccc1CO", "bond_dissociation_enthalpy_kj_per_mol": 318}
{"bond": "C-O", "radicals_formed": "[CH2]c1ccccc1C(C)C + [OH] (hydroxyl radical)", "bond_dissociation_enthalpy_kj_per_mol": 345}
{"bond": "C-H", "radicals_formed": "CC(C)c1ccccc1[CH]O + [H] (hydrogen atom)", "bond_dissociation_enthalpy_kj_per_mol": 352}
{"bond": "C-H", "radicals_formed": "C[C](C)c1ccccc1CO + [H] (hydrogen atom)", "bond_dissociation_enthalpy_kj_per_mol": 377}
{"bond": "C-C", "radicals_formed": "CC(C)c1[c]cccc1 + [CH2]O", "bond_dissociation_enthalpy_kj_per_mol": 408}
{"bond": "C-C", "radicals_formed": "C[CH]C (isopropyl radical) + OCc1[c]cccc1", "bond_dissociation_enthalpy_kj_per_mol": 418}
{"bond": "C-H", "radicals_formed": "[CH2]C(C)c1ccccc1CO + [H] (hydrogen atom)", "bond_dissociation_enthalpy_kj_per_mol": 423}
{"bond": "O-H", "radicals_formed": "CC(C)c1ccccc1C[O] + [H] (hydrogen atom)", "bond_dissociation_enthalpy_kj_per_mol": 445}
{"bond": "C-H", "radicals_formed": "CC(C)c1[c]cccc1CO + [H] (hydrogen atom)", "bond_dissociation_enthalpy_kj_per_mol": 467}
{"bond": "C-H", "radicals_formed": "CC(C)c1ccc[c]c1CO + [H] (hydrogen atom)", "bond_dissociation_enthalpy_kj_per_mol": 469}
{"bond": "C-H", "radicals_formed": "CC(C)c1c[c]ccc1CO + [H] (hydrogen atom)", "bond_dissociation_enthalpy_kj_per_mol": 470}
{"bond": "C-H", "radicals_formed": "CC(C)c1cc[c]cc1CO + [H] (hydrogen atom)", "bond_dissociation_enthalpy_kj_per_mol": 472}